**Effects of one substituent, computed (isolated molecules, 298.15 K, machine-learned potential, ±0.5 kcal/mol)**

Bond dissociation enthalpy

substituent,molecule,product,bond dissociation enthalpy (kcal/mol)
4-cyanophenyl,N#Cc1ccc(COS(=O)(=O)O)cc1,N#Cc1ccc([CH]OS(=O)(=O)O)cc1 + [H],87.2
4-nitrophenyl,O=[N+]([O-])c1ccc(COS(=O)(=O)O)cc1,O=[N+]([O-])c1ccc([CH]OS(=O)(=O)O)cc1 + [H],87.9
2-thienyl,O=S(=O)(O)OCc1cccs1,O=S(=O)(O)O[CH]c1cccs1 + [H],88.6
phenyl,O=S(=O)(O)OCc1ccccc1,O=S(=O)(O)O[CH]c1ccccc1 + [H],89.4
4-aminophenyl,Nc1ccc(COS(=O)(=O)O)cc1,Nc1ccc([CH]OS(=O)(=O)O)cc1 + [H],89.8
4-methoxyphenyl,COc1ccc(COS(=O)(=O)O)cc1,COc1ccc([CH]OS(=O)(=O)O)cc1 + [H],89.8
dihydroxyboryl,O=S(=O)(O)OCB(O)O,O=S(=O)(O)O[CH]B(O)O + [H],95.6
dimethylphosphino,CP(C)COS(=O)(=O)O,CP(C)[CH]OS(=O)(=O)O + [H],97.2
methylthio,CSCOS(=O)(=O)O,CS[CH]OS(=O)(=O)O + [H],97.8
chloromethyl,O=S(=O)(O)OCCCl,O=S(=O)(O)O[CH]CCl + [H],98.1
nitro,O=[N+]([O-])COS(=O)(=O)O,O=[N+]([O-])[CH]OS(=O)(=O)O + [H],98.3
2-hydroxyethyl,O=S(=O)(O)OCCCO,O=S(=O)(O)O[CH]CCO + [H],98.9
methylsulfonyl,CS(=O)(=O)COS(=O)(=O)O,CS(=O)(=O)[CH]OS(=O)(=O)O + [H],100.1
chloro,O=S(=O)(O)OCCl,O=S(=O)(O)O[CH]Cl + [H],100.3
propargyl,C#CCCOS(=O)(=O)O,C#CC[CH]OS(=O)(=O)O + [H],100.4
tert-butyl,CC(C)(C)COS(=O)(=O)O,CC(C)(C)[CH]OS(=O)(=O)O + [H],100.6
cyanomethyl,N#CCCOS(=O)(=O)O,N#CC[CH]OS(=O)(=O)O + [H],100.9
phenoxy,O=S(=O)(O)OCOc1ccccc1,O=S(=O)(O)O[CH]Oc1ccccc1 + [H],101.4
acetoxy,CC(=O)OCOS(=O)(=O)O,CC(=O)O[CH]OS(=O)(=O)O + [H],102.6
trifluoromethoxy,O=S(=O)(O)OCOC(F)(F)F,O=S(=O)(O)O[CH]OC(F)(F)F + [H],103.3

Loss of hydrogen from the alcohol

substituent,molecule,product,reaction enthalpy (kcal/mol)
tert-butyl,CC(C)(C)CC(O)CC=O,CC(C)(C)CC(=O)CC=O + [H][H],16.4
ethyl,CCCC(O)CC=O,CCCC(=O)CC=O + [H][H],16.9
methyl,CCC(O)CC=O,CCC(=O)CC=O + [H][H],17.1
dimethylamino,CN(C)CC(O)CC=O,CN(C)CC(=O)CC=O + [H][H],17.3
isopropyl,CC(C)CC(O)CC=O,CC(C)CC(=O)CC=O + [H][H],17.3
H,CC(O)CC=O,CC(=O)CC=O + [H][H],17.7
phenyl,O=CCC(O)Cc1ccccc1,O=CCC(=O)Cc1ccccc1 + [H][H],17.8
benzyl,O=CCC(O)CCc1ccccc1,O=CCC(=O)CCc1ccccc1 + [H][H],17.8
amino,NCC(O)CC=O,NCC(=O)CC=O + [H][H],18.4
acetyl,CC(=O)CC(O)CC=O,CC(=O)CC(=O)CC=O + [H][H],18.5
acetoxy,CC(=O)OCC(O)CC=O,CC(=O)OCC(=O)CC=O + [H][H],18.5
methoxy,COCC(O)CC=O,COCC(=O)CC=O + [H][H],18.6
carboxy,O=CCC(O)CC(=O)O,O=CCC(=O)CC(=O)O + [H][H],19.2
ethynyl,C#CCC(O)CC=O,C#CCC(=O)CC=O + [H][H],19.2
methoxycarbonyl,COC(=O)CC(O)CC=O,COC(=O)CC(=O)CC=O + [H][H],19.2
carbamoyl,NC(=O)CC(O)CC=O,NC(=O)CC(=O)CC=O + [H][H],19.5
trifluoromethyl,O=CCC(O)CC(F)(F)F,O=CCC(=O)CC(F)(F)F + [H][H],19.5
bromo,O=CCC(O)CBr,O=CCC(=O)CBr + [H][H],19.8
cyano,N#CCC(O)CC=O,N#CCC(=O)CC=O + [H][H],20.0
nitro,O=CCC(O)C[N+](=O)[O-],O=CCC(=O)C[N+](=O)[O-] + [H][H],21.2

Proton affinity

substituent,molecule,product,proton affinity (kcal/mol)
cyano,C=CCC(=N)OCC#N,C=CCC(=N)[OH+]CC#N,175.8
ethynyl,C#CCOC(=N)CC=C,C#CC[OH+]C(=N)CC=C,186.0
fluoromethyl,C=CCC(=N)OCCF,C=CCC(=N)[OH+]CCF,187.0
H,C=CCC(=N)OC,C=CCC(=N)[OH+]C,187.1
dimethylphosphino,C=CCC(=N)OCP(C)C,C=CCC(=N)[OH+]CP(C)C,188.0
phenyl,C=CCC(=N)OCc1ccccc1,C=CCC(=N)[OH+]Cc1ccccc1,191.6
trimethylsilyl,C=CCC(=N)OC[Si](C)(C)C,C=CCC(=N)[OH+]C[Si](C)(C)C,192.5